Bond lengths and angles (computed, gas phase, atoms numbered as in the SMILES, hydrogens last):

COCSCS(=O)(=O)c1nn[nH]n1

bond: length (Å)
C1-O2: 1.417
O2-C3: 1.392
C3-S4: 1.825
S4-C5: 1.792
C5-S6: 1.781
S6=O7: 1.426
S6=O8: 1.428
S6-C9: 1.774
C9:N10: 1.350
N10:N11: 1.307
N11:N12: 1.322
N12:N13: 1.318
N13:C9: 1.325
C1-H14: 1.091
C1-H15: 1.085
C1-H16: 1.093
C3-H17: 1.094
C3-H18: 1.085
C5-H19: 1.088
C5-H20: 1.091
N12-H21: 1.007

angle: value (degrees)
C1-O2-C3: 113.3
O2-C3-S4: 113.8
C3-S4-C5: 98.5
S4-C5-S6: 113.8
C5-S6-O7: 109.8
C5-S6-O8: 107.9
C5-S6-C9: 101.3
O7-S6-O8: 121.1
O7-S6-C9: 107.0
O8-S6-C9: 107.8
S6-C9-N10: 124.6
S6-C9-N13: 122.0
N10-C9-N13: 113.4
C9-N10-N11: 105.5

COCSc1ccc(Cl)cc1O

bond: length (Å)
C1-O2: 1.422
O2-C3: 1.411
C3-S4: 1.811
S4-C5: 1.768
C5:C6: 1.397
C6:C7: 1.386
C7:C8: 1.390
C8-Cl9: 1.730
C8:C10: 1.383
C10:C11: 1.395
C11-O12: 1.347
C11:C5: 1.404
C1-H13: 1.092
C1-H14: 1.091
C1-H15: 1.085
C3-H16: 1.086
C3-H17: 1.092
C6-H18: 1.081
C7-H19: 1.079
C10-H20: 1.079
O12-H21: 0.973

angle: value (degrees)
C1-O2-C3: 112.7
O2-C3-S4: 114.0
C3-S4-C5: 102.7
S4-C5-C6: 117.4
S4-C5-C11: 123.2
C6-C5-C11: 119.1
C5-C6-C7: 121.7
C6-C7-C8: 118.2
C7-C8-Cl9: 119.3
C7-C8-C10: 121.7
Cl9-C8-C10: 119.0
C8-C10-C11: 119.8
C10-C11-O12: 116.3
C10-C11-C5: 119.5

COCSc1nscc1S

bond: length (Å)
C1-O2: 1.416
O2-C3: 1.390
C3-S4: 1.827
S4-C5: 1.754
C5:N6: 1.315
N6:S7: 1.649
S7:C8: 1.698
C8:C9: 1.368
C9-S10: 1.755
C9:C5: 1.434
C1-H11: 1.092
C1-H12: 1.092
C1-H13: 1.085
C3-H14: 1.086
C3-H15: 1.091
C8-H16: 1.078
S10-H17: 1.340

angle: value (degrees)
C1-O2-C3: 113.3
O2-C3-S4: 114.4
C3-S4-C5: 101.9
S4-C5-N6: 123.5
S4-C5-C9: 120.5
N6-C5-C9: 116.1
C5-N6-S7: 109.5
N6-S7-C8: 95.4
S7-C8-C9: 109.4
C8-C9-S10: 124.5
C8-C9-C5: 109.7
S10-C9-C5: 125.7

COCSc1oc(N[C@@H](C)O)cc1/C=C/c1ccccc1/C=N\O

bond: length (Å)
C1-O2: 1.414
O2-C3: 1.391
C3-S4: 1.831
S4-C5: 1.723
C5:O6: 1.389
O6:C7: 1.356
C7-N8: 1.377
N8-C9: 1.448
C9-C10: 1.508
C9-O11: 1.417
C7:C12: 1.359
C12:C13: 1.436
C13-C14: 1.447
C14=C15: 1.343
C15-C16: 1.468
C16:C17: 1.399
C17:C18: 1.386
C18:C19: 1.392
C19:C20: 1.387
C20:C21: 1.398
C21-C22: 1.474
C22=N23: 1.281
N23-O24: 1.400
C13:C5: 1.367
C21:C16: 1.408
C1-H25: 1.094
C1-H26: 1.086
C1-H27: 1.092
C3-H28: 1.086
C3-H29: 1.095
N8-H30: 1.008
C9-H31: 1.090
C10-H32: 1.090
C10-H33: 1.087
C10-H34: 1.086
O11-H35: 0.961
C12-H36: 1.075
C14-H37: 1.083
C15-H38: 1.083
C17-H39: 1.082
C18-H40: 1.081
C19-H41: 1.080
C20-H42: 1.078
C22-H43: 1.083
O24-H44: 0.960

angle: value (degrees)
C1-O2-C3: 113.2
O2-C3-S4: 114.8
C3-S4-C5: 100.3
S4-C5-O6: 118.1
S4-C5-C13: 132.5
O6-C5-C13: 109.4
C5-O6-C7: 106.6
O6-C7-N8: 115.9
O6-C7-C12: 111.3
N8-C7-C12: 132.7
C7-N8-C9: 118.9
N8-C9-C10: 109.1
N8-C9-O11: 113.4
C10-C9-O11: 107.1

COCSc1oc(N[C@@H](C)O)cc1/C=C\c1ccccc1/C=N/O

bond: length (Å)
C1-O2: 1.413
O2-C3: 1.398
C3-S4: 1.821
S4-C5: 1.725
C5:O6: 1.383
O6:C7: 1.354
C7-N8: 1.379
N8-C9: 1.456
C9-C10: 1.509
C9-O11: 1.410
C7:C12: 1.359
C12:C13: 1.437
C13-C14: 1.454
C14=C15: 1.345
C15-C16: 1.476
C16:C17: 1.398
C17:C18: 1.387
C18:C19: 1.392
C19:C20: 1.386
C20:C21: 1.398
C21-C22: 1.467
C22=N23: 1.277
N23-O24: 1.396
C13:C5: 1.369
C21:C16: 1.406
C1-H25: 1.093
C1-H26: 1.085
C1-H27: 1.094
C3-H28: 1.095
C3-H29: 1.094
N8-H30: 1.011
C9-H31: 1.092
C10-H32: 1.087
C10-H33: 1.090
C10-H34: 1.086
O11-H35: 0.971
C12-H36: 1.075
C14-H37: 1.083
C15-H38: 1.084
C17-H39: 1.082
C18-H40: 1.081
C19-H41: 1.081
C20-H42: 1.081
C22-H43: 1.086
O24-H44: 0.962

angle: value (degrees)
C1-O2-C3: 111.1
O2-C3-S4: 105.7
C3-S4-C5: 98.5
S4-C5-O6: 118.5
S4-C5-C13: 131.8
O6-C5-C13: 109.6
C5-O6-C7: 106.7
O6-C7-N8: 115.8
O6-C7-C12: 111.4
N8-C7-C12: 132.8
C7-N8-C9: 115.9
N8-C9-C10: 109.2
N8-C9-O11: 113.2
C10-C9-O11: 107.3